Proton affinities, computed (isolated molecules, 298.15 K, machine-learned potential, ±1.9 kJ/mol)

CC(C)C=CCC(N)=O

ion formed,atom,proton affinity (kJ/mol)
CC(C)C=CCC(N)=[OH+],O,899

NC=C=CC1CC1

ion formed,atom,proton affinity (kJ/mol)
[NH3+]C=C=CC1CC1,N,900